Distorted molecules, computed forces (eV/Å, ±0.009) and positions (Å). Atoms in the order of the SMILES, hydrogens last

COc1ccc([C@H]2C(=O)N[C@@H]2[C@@H]2CO2)cc1

Energy above the relaxed shape: 0.494 eV

Forces:
C1 -1.331 2.329 1.479
O2 0.333 -1.558 -0.984
C3 0.264 1.159 0.476
C4 -0.271 0.386 0.331
C5 0.182 0.560 -0.061
C6 -0.065 -0.365 -0.294
C7 0.940 0.998 0.534
C8 2.676 -1.831 0.307
O9 -1.494 1.559 -0.261
N10 -0.554 0.362 -0.324
C11 -1.111 1.792 -0.238
C12 0.249 -0.655 -0.053
C13 -1.086 -1.920 -1.611
O14 1.178 0.356 0.135
C15 0.027 2.307 0.459
C16 0.056 -2.397 0.463
H17 0.214 -0.024 -1.276
H18 -0.139 -0.409 -0.160
H19 0.893 -0.484 0.500
H20 0.011 -0.657 -0.411
H21 -0.082 -0.445 0.307
H22 -0.566 -0.808 -0.537
H23 -0.670 -0.637 0.570
H24 0.359 -0.408 0.576
H25 -0.652 0.042 -0.251
H26 0.510 0.362 1.078
H27 0.184 0.734 0.375
H28 -0.021 -1.481 -0.695
H29 -0.037 1.131 -0.431

Positions:
C1 -1.268 1.221 4.613
O2 -1.267 0.058 3.902
C3 -1.071 0.141 2.548
C4 -0.827 1.342 1.872
C5 -0.626 1.316 0.489
C6 -0.601 0.122 -0.215
C7 -0.313 0.078 -1.695
C8 -0.168 1.433 -2.458
O9 -0.793 2.413 -2.629
N10 1.141 1.107 -2.835
C11 1.192 -0.184 -2.112
C12 1.414 -1.363 -2.936
C13 2.008 -2.537 -2.311
O14 2.760 -1.722 -3.175
C15 -0.819 -1.083 0.484
C16 -1.066 -1.039 1.841
H17 -1.458 1.000 5.703
H18 -0.342 1.819 4.556
H19 -2.120 1.879 4.251
H20 -0.825 2.304 2.409
H21 -0.477 2.260 -0.050
H22 -1.005 -0.549 -2.196
H23 1.846 1.655 -3.354
H24 1.873 -0.094 -1.291
H25 0.828 -1.492 -3.820
H26 2.224 -2.578 -1.282
H27 1.758 -3.528 -2.748
H28 -0.777 -1.985 -0.032
H29 -1.180 -2.009 2.388

COC(CC(=O)O)(OC)c1ccc(N)cc1

Energy above the relaxed shape: 2.991 eV

Forces:
C1 2.238 0.372 -3.071
O2 -0.593 -3.441 -1.758
C3 0.739 3.245 2.950
C4 -0.591 -6.426 -1.898
C5 4.479 -7.185 2.935
O6 -4.056 5.532 -2.219
O7 -2.840 3.738 -2.045
O8 1.383 -0.460 0.196
C9 1.364 0.125 -2.360
C10 -3.200 2.918 -6.122
C11 2.477 -2.233 3.240
C12 -2.605 -3.662 -1.088
C13 2.396 1.116 -0.860
N14 -0.509 -1.429 0.869
C15 1.333 -0.059 4.969
C16 -0.303 -2.361 -0.204
H17 -0.422 0.053 0.916
H18 1.553 -0.045 1.492
H19 -3.021 1.489 1.879
H20 1.233 3.079 2.542
H21 -0.151 2.376 -0.827
H22 1.728 -1.721 1.167
H23 -0.448 -1.697 1.125
H24 -0.367 1.401 1.300
H25 -1.330 0.367 0.084
H26 -0.289 0.402 -0.543
H27 -0.174 2.568 -0.927
H28 0.129 0.389 0.226
H29 0.228 0.824 -0.446
H30 -0.984 0.625 -1.881
H31 0.604 0.100 0.361

Positions:
C1 0.582 3.214 0.749
O2 0.367 2.076 0.014
C3 0.391 0.814 0.716
C4 -0.586 0.908 1.926
C5 -2.000 1.076 1.453
O6 -2.395 2.095 1.171
O7 -2.617 -0.205 1.487
O8 1.627 0.719 1.382
C9 2.764 0.663 0.536
C10 0.161 -0.329 -0.116
C11 0.371 -1.607 0.144
C12 0.194 -2.642 -0.712
C13 -0.638 -2.461 -1.872
N14 -0.840 -3.508 -2.777
C15 -0.817 -1.118 -2.341
C16 -0.471 -0.041 -1.428
H17 0.884 3.929 -0.048
H18 1.388 3.082 1.387
H19 -0.262 3.456 1.228
H20 -0.342 1.627 2.563
H21 -0.491 -0.158 2.444
H22 -3.499 0.123 1.044
H23 2.926 1.657 -0.064
H24 2.732 -0.190 -0.258
H25 3.721 0.457 1.088
H26 0.855 -1.887 1.103
H27 0.369 -3.756 -0.334
H28 -1.585 -3.414 -3.456
H29 -0.955 -4.421 -2.307
H30 -1.302 -0.970 -3.234
H31 -0.827 0.936 -1.737

COc1cccnc1P(=O)(OC)OC

Energy above the relaxed shape: 0.500 eV

Forces:
C1 -1.599 -0.283 0.547
O2 0.167 -0.146 0.398
C3 -0.050 1.773 -1.553
C4 0.422 -0.654 -0.220
C5 -0.759 0.157 -2.084
C6 0.608 2.281 0.571
N7 -0.276 -0.190 -0.042
C8 -0.133 -3.432 -0.809
P9 -1.117 1.679 0.175
O10 1.175 0.351 0.151
O11 0.283 -0.211 0.310
C12 0.718 1.338 -1.182
O13 0.388 -1.244 0.941
C14 0.133 -0.008 0.478
H15 0.436 0.211 -0.084
H16 0.866 -0.257 -0.678
H17 0.090 0.166 0.019
H18 -0.164 -0.932 1.241
H19 0.341 0.760 1.320
H20 -0.060 -0.428 0.249
H21 -0.189 -0.551 0.947
H22 -0.778 -0.587 -0.039
H23 0.180 -0.207 0.102
H24 -0.151 0.260 0.562
H25 -0.852 -0.287 0.022
H26 0.322 0.441 -1.344

Positions:
C1 0.187 2.158 -2.570
O2 0.099 1.430 -1.358
C3 -0.031 0.078 -1.403
C4 -0.170 -0.619 -2.608
C5 -0.243 -2.032 -2.511
C6 -0.263 -2.667 -1.280
N7 -0.122 -1.925 -0.149
C8 -0.035 -0.561 -0.187
P9 0.234 0.206 1.357
O10 1.523 0.846 1.483
O11 -1.019 1.187 1.387
C12 -1.013 2.245 2.350
O13 -0.124 -0.800 2.475
C14 0.903 -1.744 2.915
H15 -0.760 2.018 -3.118
H16 1.015 1.836 -3.145
H17 0.286 3.193 -2.282
H18 -0.130 -0.069 -3.589
H19 -0.389 -2.630 -3.464
H20 -0.322 -3.728 -1.198
H21 -1.144 1.891 3.338
H22 -0.055 2.825 2.300
H23 -1.837 2.911 2.078
H24 0.974 -2.539 2.153
H25 1.890 -1.229 2.990
H26 0.585 -2.131 3.928

FC(F)C=C=CC1CCC1

Energy above the relaxed shape: 2.051 eV

Forces:
F1 0.027 -0.028 -0.068
C2 0.156 0.096 0.013
F3 0.015 0.029 0.044
C4 0.050 -0.052 0.144
C5 -0.701 0.304 0.568
C6 -1.798 1.652 0.300
C7 3.246 -9.354 2.683
C8 0.101 2.761 -0.518
C9 0.272 -0.169 -0.083
C10 -0.691 1.711 -1.616
H11 -0.004 -0.001 -0.002
H12 -0.133 -0.061 0.019
H13 0.324 -0.095 -0.181
H14 -1.142 2.579 -0.817
H15 0.844 0.908 -0.135
H16 -0.449 -0.363 0.201
H17 -0.035 0.006 0.026
H18 -0.024 -0.026 0.037
H19 -0.198 -0.110 0.541
H20 0.137 0.215 -1.156

Positions:
F1 -2.386 1.686 3.557
C2 -1.254 1.374 2.867
F3 -0.374 2.386 3.107
C4 -1.546 1.280 1.411
C5 -1.278 0.195 0.732
C6 -0.983 -0.893 0.069
C7 0.206 -0.837 -0.709
C8 1.425 -0.044 -0.566
C9 1.789 -0.420 -2.018
C10 0.382 -1.038 -2.162
H11 -0.842 0.456 3.281
H12 -1.991 2.153 0.949
H13 -1.738 -1.669 -0.008
H14 0.735 -2.087 -0.294
H15 0.981 0.950 -0.515
H16 2.190 -0.132 0.201
H17 2.561 -1.189 -2.046
H18 2.062 0.383 -2.698
H19 0.276 -1.961 -2.729
H20 -0.337 -0.304 -2.524